## Geometry, calculated (gas phase, Å, at the energy minimum)

16
C6H4BrF3N2
C -0.2537 0.2567 0.2933
C 0.7106 0.0040 1.4150
N -2.4928 0.4073 -0.2281
C -2.1586 0.6362 -1.4934
F 0.6691 -2.2986 1.0573
C 1.5102 -1.2763 1.2314
C -0.8411 0.6983 -1.9470
H -0.6231 0.8940 -2.9861
Br 1.9272 1.4944 1.6442
F 2.2578 -1.5419 2.2977
C 0.1542 0.5066 -1.0192
N -1.5291 0.2141 0.6708
F 2.3145 -1.2334 0.1670
H -2.9928 0.7797 -2.1650
H 0.1456 -0.0913 2.3372
H 1.2020 0.5500 -1.2750

Structure: FC(F)(F)[C@@H](Br)c1cccnn1

44
C12H21BN4O6
H 2.2079 -2.9430 -1.8016
H -3.9083 -0.7479 -1.2315
H -2.5606 2.9757 -0.3349
O 1.5982 0.2475 -2.2383
H 1.1418 -2.1214 1.5845
C 1.1312 -0.7686 -0.1660
C 0.3074 1.5900 2.5148
H 1.1781 -4.2697 -2.3722
H 1.8187 1.1833 -2.2388
C -2.4095 1.0562 0.0650
N -2.2756 -1.5488 -1.6514
H -0.6070 2.0022 2.0939
H 2.8108 -0.9521 -1.2617
O -4.5584 -0.1901 -0.7712
B -3.9919 0.7920 -0.0477
N 2.1617 -0.2135 -1.0130
C 1.7966 -1.8118 0.7535
H 1.9281 3.2067 1.1010
H 0.7708 2.3491 3.1442
O -4.8201 1.6378 0.6291
H -0.6125 1.2045 -1.0848
N -0.9995 -3.4114 -1.8775
C 1.5362 2.3844 0.5018
C -0.0156 -1.4515 -0.9232
C 2.5646 0.6712 2.0124
H -2.0233 0.5305 0.9415
C -1.5377 0.6448 -1.1334
H 3.2853 0.3753 1.2543
H 2.2742 2.1422 -0.2595
H -2.0461 0.8940 -2.0683
H 0.0642 0.7271 3.1335
H 0.6081 2.7179 0.0403
C 1.2689 1.1891 1.4078
O 0.5131 0.1711 0.6780
H -4.3090 2.2955 1.1060
H 3.0058 1.4764 2.5991
H 1.5614 -4.1161 -0.6626
H 2.3832 -0.1634 2.6896
C 0.0854 -2.7497 -1.4292
N -2.1733 -2.8393 -1.8891
O -2.1709 2.4501 0.3687
O 2.9133 -2.2347 0.6131
C 1.3423 -3.5558 -1.5701
C -1.2380 -0.8259 -1.2061

Structure: Cc1nnnc(C[C@@H](O)B(O)O)c1[C@@](C=O)(NO)OC(C)(C)C

43
C17H23ClN2
N -3.1516 0.9769 -4.4544
Cl -0.4283 1.7830 2.8592
H 1.3784 -2.9050 -0.5852
C -1.2887 0.4969 1.9117
C -0.3645 1.7187 -0.1448
H 4.1777 0.4898 1.6407
C -1.5045 1.8135 -2.4096
H 0.4263 -2.9292 1.6420
H 0.0540 -1.4284 -2.1176
H -2.7897 2.7825 -5.3791
H 2.2673 0.6039 0.1372
H -2.3196 0.8357 1.9752
H -1.7327 -1.5779 2.1259
C -0.9243 0.4424 0.4009
C 0.6282 -0.9746 -1.3142
C -1.7409 2.6480 -3.5061
C 0.2039 -1.3426 3.0753
N -2.0794 0.6005 -2.3504
C 1.2359 -1.1694 0.7609
H -1.8768 0.2800 -0.1031
H 0.0625 -2.0482 3.8962
C 1.6615 -1.8524 -0.5694
H -0.7447 -1.6553 0.1551
C 2.1492 0.0213 1.0548
H 0.3363 2.2488 0.4861
H 3.4696 -0.8284 2.5607
C 3.5271 -0.3808 1.5692
H 1.9293 -2.4239 2.3845
H 1.0702 -0.0473 -1.6759
C -1.1870 -0.8173 2.6924
C -0.0841 -0.7916 0.0387
H -1.2861 3.6258 -3.5679
H 2.7062 -1.7597 -0.8623
H 4.0067 -1.1012 0.9059
C -2.5738 2.1810 -4.5059
C 0.9894 -2.0504 1.9718
H 0.7900 -0.5188 3.4863
C -0.6174 2.2763 -1.3406
H -1.7472 -0.6613 3.6152
C -2.8668 0.2606 -3.3682
H 1.6792 0.6860 1.7799
H -0.1150 3.2103 -1.5639
H -3.3259 -0.7178 -3.3071

Structure: CC[C@@]12CCC[C@@H](Cl)[C@@H](/C=C\c3ccncn3)[C@H]1CC2

43
C17H23ClN2
C 1.8451 2.5401 -1.3684
C -1.1099 -1.0617 2.1656
H -2.0421 2.4569 -3.7412
H 1.1349 1.4777 1.9103
C -0.8575 1.3858 -2.2824
H -0.3833 -0.8319 -3.7223
N 0.0697 -2.6686 3.5332
H 1.5801 -0.4895 -0.6775
H 2.7273 1.2207 0.1000
H -1.2392 -1.3703 -1.4216
H 1.0083 3.2399 -1.4124
Cl -0.3142 3.0587 1.0567
H 2.4901 2.8620 0.6464
C 0.5323 -0.2150 -0.8343
H -1.6992 0.7167 -2.0867
H 0.1954 -2.3996 -1.2903
C -2.1790 -3.3895 4.8797
H 1.6474 1.8822 -3.4103
H -2.0782 -0.6448 1.9125
H -1.0498 0.7005 0.2689
C -0.1563 -1.4006 -1.5368
C 0.3035 -0.7799 -2.8789
H -3.0544 -3.7000 5.4354
H 0.9443 -1.0638 1.8136
C -0.0191 0.3911 0.4430
C 1.6751 1.4368 -2.4134
C -1.0436 2.0315 -3.6508
C -0.0130 -0.6342 1.5329
C 0.4443 0.5892 -2.1587
H -0.3289 2.8375 -3.8127
C 0.7944 1.6411 0.8895
C -1.0950 -2.0777 3.2213
C 2.0231 2.0579 0.0760
H -0.9018 2.1587 -1.5133
H 2.5536 0.7842 -2.3884
H -0.9158 1.3063 -4.4552
H 2.7337 3.1196 -1.6247
C 0.0331 -3.5813 4.4974
N -1.0288 -3.9853 5.1989
C -2.2672 -2.4233 3.8914
H -3.2083 -1.9522 3.6476
H 0.9748 -4.0548 4.7430
H 1.2745 -1.1711 -3.1832

Structure: CC[C@@]12CCC[C@@H](Cl)[C@H](/C=C/c3ccncn3)[C@H]1CC2

43
C17H23ClN2
H 1.0916 -0.7472 1.6934
H 3.1412 0.4769 2.3296
H -1.4206 -3.4182 -0.7086
C 0.6053 1.0329 -1.8875
C 4.1075 1.9283 -0.9647
H -2.1193 -0.8358 -2.1629
H -2.9241 -1.5555 1.7515
H 0.1784 1.0827 0.2071
H -4.1210 0.3276 1.0912
H -2.0644 1.2632 -1.8531
C -0.3475 -2.3301 1.3876
C -3.2279 0.1552 0.4884
H -3.3913 2.2289 -0.0491
H -3.5791 -0.3005 -0.4416
C 4.9607 1.9710 0.1225
C -0.2986 0.7580 -0.7175
H -2.1300 1.8969 1.1199
H -0.0613 -0.9148 3.0207
H 1.2371 -2.0824 2.8386
C 3.4239 0.9049 1.3757
H -0.9623 -3.0051 1.9917
H -1.8316 -0.2218 2.0502
C 0.5267 -1.4659 2.2880
C 1.9266 1.2567 -1.9143
N 4.6334 1.4592 1.3131
C -1.3374 -1.4712 -1.7501
H -0.7902 -1.9195 -2.5768
N 2.5212 0.8067 0.4020
H 5.9398 2.4259 0.0458
H 2.3782 1.4532 -2.8793
H 0.1021 1.0390 -2.8505
C -1.5895 1.5532 -0.9161
H 0.2967 -2.9664 0.7747
H 0.5297 -1.1798 -0.6867
C 2.8579 1.3287 -0.7883
C -1.8795 -2.4311 -0.6703
C -2.3143 -0.7946 1.2542
C -1.2631 -1.5470 0.4497
C -2.6047 1.5200 0.2103
C -0.4824 -0.7696 -0.6668
H 4.3924 2.3482 -1.9182
H -2.9620 -2.5524 -0.6379
Cl -1.1483 3.2916 -1.1655

Structure: CC[C@@]12CCC[C@@H](Cl)[C@H](/C=C\c3ccncn3)[C@@H]1CC2

20
C6H11NO2
H 0.1668 -0.9347 -4.4141
H -0.5174 -2.1312 -3.2786
N -1.3999 0.9157 1.1339
C 1.4038 0.3443 3.1427
H -2.0446 0.3737 0.5719
H -0.1761 -0.8149 1.4442
O -1.3277 -1.0471 -1.0662
C -0.2985 -0.4512 -1.2724
H 2.0478 0.8923 3.8148
C -0.4250 -1.0753 -3.5174
C 0.5026 0.3035 -0.2463
H -1.4175 -0.6501 -3.6405
H 1.5143 -0.1038 -0.2482
H 1.2708 -0.7132 3.3313
C 0.7960 0.9427 2.1206
H 0.5724 1.3430 -0.5711
H 0.9274 2.0064 1.9514
C -0.1025 0.2391 1.1505
H -1.7758 0.9503 2.0723
O 0.2832 -0.3893 -2.4788

Structure: C=C[C@@H](N)CC(=O)OC